# Calculated electron affinities of radicals (isolated molecules, 298.15 K, machine-learned potential, ±0.02 eV)

radical: anion, electron affinity (eV)
[CH2]S(=O)c1cccnc1C(C)C: [CH2-]S(=O)c1cccnc1C(C)C, 2.036